Calculated geometry and vibrations (isolated molecules, Å, at the energy minimum):

C/C=N\COC(C)=O, C5H9NO2:

17
C/C=N\COC(C)=O C5H9NO2
H 0.016 0.984 0.702
H -1.463 0.041 1.068
C 2.221 -2.249 1.152
C 1.539 -0.989 0.715
H 3.293 -2.139 1.034
C -1.339 0.804 -1.562
H 1.863 -3.074 0.539
N -0.781 -0.128 -0.904
H -1.198 2.928 -1.536
O 0.218 -1.038 0.996
C -0.534 0.066 0.502
H 1.969 -2.471 2.186
O 2.072 -0.049 0.187
C -1.802 2.145 -1.075
H -1.743 2.253 0.004
H -1.498 0.607 -2.620
H -2.832 2.311 -1.387

Harmonic vibrations (cm^-1): 23, 34, 65, 88, 97, 226, 302, 380, 421, 493, 596, 609, 695, 811, 871, 920, 1005, 1012, 1072, 1076, 1093, 1114, 1158, 1270, 1324, 1396, 1406, 1422, 1430, 1480, 1482, 1487, 1488, 1495, 1728, 1807, 3044, 3060, 3066, 3107, 3109, 3123, 3142, 3153, 3182
Zero-point energy: 367 kJ/mol
Entropy at 298.15 K (vibrations below 60 cm^-1 counted as 60): 407.3 J/(mol K)
Rotational constants (GHz): 5.797, 0.992, 0.949

C/C=N/COC(F)(F)F, C4H6F3NO:

15
C/C=N/COC(F)(F)F C4H6F3NO
N -0.502 1.084 -0.062
C 0.898 -1.360 1.632
F 1.839 -0.901 0.797
H -1.366 0.777 1.772
H 0.391 1.000 1.787
H -0.628 1.952 -2.433
H -0.286 -0.752 -0.971
H -1.298 0.408 -3.008
F 1.291 -1.020 2.865
H 0.439 0.646 -2.995
C -0.481 0.876 -2.458
F 0.880 -2.678 1.553
C -0.440 0.540 1.257
O -0.321 -0.899 1.339
C -0.414 0.326 -1.075

Harmonic vibrations (cm^-1): 48, 61, 127, 204, 208, 228, 289, 347, 444, 476, 577, 623, 665, 708, 851, 880, 894, 1038, 1086, 1095, 1112, 1168, 1192, 1251, 1304, 1346, 1390, 1416, 1438, 1485, 1489, 1506, 1747, 3042, 3083, 3089, 3107, 3146, 3158
Zero-point energy: 283 kJ/mol
Entropy at 298.15 K (vibrations below 60 cm^-1 counted as 60): 395.9 J/(mol K)
Rotational constants (GHz): 3.368, 0.925, 0.846

C/C=N\COC(F)(F)F, C4H6F3NO:

15
C/C=N\COC(F)(F)F C4H6F3NO
H 0.899 1.714 2.570
H 2.375 1.334 1.706
H 0.905 1.718 0.801
C 0.947 -0.242 1.736
C 1.291 1.215 1.683
H 0.561 0.127 -0.891
H -0.946 0.510 -0.007
N 0.281 -0.930 0.901
F -0.558 -0.403 -3.007
H 1.317 -0.784 2.603
C -0.234 -0.276 -0.263
O -0.926 -1.295 -0.999
F -2.368 0.097 -1.972
F -2.076 -1.904 -2.716
C -1.468 -0.882 -2.146

Harmonic vibrations (cm^-1): 31, 40, 52, 117, 129, 256, 341, 427, 442, 451, 573, 625, 662, 693, 825, 888, 937, 1041, 1075, 1098, 1102, 1163, 1180, 1264, 1301, 1326, 1401, 1424, 1453, 1489, 1491, 1515, 1734, 3035, 3045, 3094, 3110, 3116, 3152
Zero-point energy: 282 kJ/mol
Entropy at 298.15 K (vibrations below 60 cm^-1 counted as 60): 408.4 J/(mol K)
Rotational constants (GHz): 4.046, 0.741, 0.708

C/C=N/C[SiH3], C3H9NSi:

14
C/C=N/C[SiH3] C3H9NSi
H -1.483 -0.204 -0.942
H 0.245 2.113 0.784
N -0.226 0.093 0.663
C -1.663 -1.847 0.539
H 2.145 -0.058 -1.434
H -2.746 -1.774 0.639
H 2.582 2.282 -1.093
H -1.225 -2.085 1.503
Si 2.071 1.049 -0.460
H 2.899 0.725 0.714
H -1.459 -2.658 -0.161
H -0.316 1.622 -0.822
C 0.277 1.308 0.048
C -1.103 -0.565 0.023

Harmonic vibrations (cm^-1): 73, 138, 146, 195, 302, 333, 500, 525, 628, 745, 859, 901, 921, 941, 962, 968, 1068, 1089, 1154, 1218, 1253, 1384, 1418, 1466, 1485, 1488, 1722, 2246, 2253, 2270, 2972, 2996, 3040, 3072, 3103, 3153
Zero-point energy: 293 kJ/mol
Entropy at 298.15 K (vibrations below 60 cm^-1 counted as 60): 349.7 J/(mol K)
Rotational constants (GHz): 12.061, 1.627, 1.544

C/C=N\C[SiH3], C3H9NSi:

14
C/C=N\C[SiH3] C3H9NSi
C 0.191 -0.493 -1.043
H -1.531 -1.271 1.231
H 1.257 -1.002 2.063
H -0.979 -0.495 2.716
Si 0.427 1.313 -1.516
H -0.870 -0.693 -0.865
H -1.199 0.455 1.244
H 0.015 2.171 -0.387
H 0.505 -1.104 -1.891
H 1.841 1.575 -1.833
C -0.867 -0.506 1.635
H -0.409 1.633 -2.692
N 1.056 -0.799 0.082
C 0.562 -0.784 1.256

Harmonic vibrations (cm^-1): 78, 119, 145, 180, 318, 467, 520, 578, 620, 729, 850, 885, 927, 940, 961, 969, 1017, 1068, 1113, 1224, 1238, 1387, 1421, 1476, 1492, 1500, 1694, 2247, 2249, 2273, 3014, 3038, 3083, 3104, 3116, 3145
Zero-point energy: 294 kJ/mol
Entropy at 298.15 K (vibrations below 60 cm^-1 counted as 60): 347.8 J/(mol K)
Rotational constants (GHz): 7.661, 2.175, 1.970

C/C=N/Cc1ccc(C(F)(F)F)cc1, C10H10F3N:

24
C/C=N/Cc1ccc(C(F)(F)F)cc1 C10H10F3N
H 2.615 0.084 2.512
C 3.739 -1.642 1.693
H 0.539 0.542 2.377
C -0.481 0.064 0.556
C 2.504 -0.845 1.939
N 1.369 -1.215 1.511
H -1.957 2.777 -0.858
C -0.740 -0.865 -0.451
F -1.709 1.680 -3.922
H 4.473 -1.041 1.155
C -1.871 0.823 -1.736
H 4.196 -1.934 2.639
F -3.438 2.240 -2.773
C -0.920 1.375 0.398
C -1.431 -0.490 -1.594
C -1.615 1.759 -0.743
C -2.573 1.243 -2.992
H 3.504 -2.531 1.115
H -0.719 2.105 1.171
C 0.240 -0.351 1.814
H -0.449 -0.922 2.441
F -3.257 0.236 -3.546
H -0.387 -1.880 -0.336
H -1.634 -1.213 -2.370

Harmonic vibrations (cm^-1): 4, 20, 42, 88, 122, 174, 200, 214, 255, 296, 318, 381, 404, 414, 433, 498, 565, 586, 603, 644, 646, 740, 768, 827, 849, 860, 882, 928, 974, 996, 1021, 1039, 1073, 1091, 1094, 1128, 1166, 1175, 1203, 1204, 1233, 1248, 1326, 1340, 1359, 1369, 1395, 1422, 1450, 1484, 1488, 1491, 1560, 1630, 1669, 1734, 2987, 3000, 3042, 3054, 3105, 3155, 3180, 3200, 3210, 3215
Zero-point energy: 480 kJ/mol
Entropy at 298.15 K (vibrations below 60 cm^-1 counted as 60): 477.4 J/(mol K)
Rotational constants (GHz): 1.884, 0.264, 0.254